# Reaction energies, computed (isolated molecules, 298.15 K, ±0.7 kcal/mol)

| reaction | type | ΔH (kcal/mol) |
| --- | --- | --- |
| COC(=O)C(C)C(=O)O + CO → COC(=O)C(C)C(=O)OC + O | esterification with methanol | -5.2 |
| COc1cc(C(=O)O)[nH]n1 + CN → CNC(=O)c1cc(OC)n[nH]1 + O | condensation of the acid with methylamine | -7.9 |
| C#Cc1cc(C(C)=O)on1 + ClCl → C#Cc1cc(C(=O)CCl)on1 + Cl | chlorination of a saturated carbon | -22.8 |
| O=C(C=CC(O)c1ccncc1)C(F)F + BrBr → O=C(C(F)F)C(Br)C(Br)C(O)c1ccncc1 | addition of bromine to the C=C bond | -23.2 |
| O=C(O)CC1CC1C1CO1 + ClCl → O=C(O)CC1CC1C1(Cl)CO1 + Cl | chlorination of a saturated carbon | -32.3 |
| CC(=O)OCc1ccc(Cl)cc1 + O[N+](=O)[O-] → CC(=O)OCc1ccc(Cl)cc1[N+](=O)[O-] + O | nitration of the aromatic ring with nitric acid | -26.1 |
| COc1ccc(C=CCS)cc1 + C=CC=C → COc1ccc(C2CC=CCC2CS)cc1 | Diels-Alder reaction with 1,3-butadiene | -37.6 |
| CCC1CCC(=O)C(Cl)C1 + O → CCC1CCC(=O)C(O)C1 + Cl | exchange of chlorine for hydroxyl | 0.8 |
| Cc1coc(C2CC2)n1 + ClCl → Cc1coc(C2CC2Cl)n1 + Cl | chlorination of a saturated carbon | -27.7 |
| CC(=O)NCC(=O)CC(C)C + C#N → CC(=O)NCC(O)(C#N)CC(C)C | addition of hydrogen cyanide to the carbonyl group | -10.3 |
| O=C(O)C1C(=O)NC(=O)C1c1cccs1 → O=C1CC(c2cccs2)C(=O)N1 + O=C=O | loss of carbon dioxide | -7.9 |
| CC(=O)Oc1coc(-c2ccccc2)n1 + ClCl → CC(=O)Oc1coc(-c2cccc(Cl)c2)n1 + Cl | chlorination of the aromatic ring | -29.0 |